Bond lengths and angles of O/N=C(/[SiH3])COC(F)(F)F, computed (isolated molecules, atoms numbered as in the SMILES, hydrogens last):

{"bond": "O1-N2", "length_angstrom": 1.406}
{"bond": "N2=C3", "length_angstrom": 1.281}
{"bond": "C3-Si4", "length_angstrom": 1.881}
{"bond": "C3-C5", "length_angstrom": 1.498}
{"bond": "C5-O6", "length_angstrom": 1.437}
{"bond": "O6-C7", "length_angstrom": 1.339}
{"bond": "C7-F8", "length_angstrom": 1.319}
{"bond": "C7-F9", "length_angstrom": 1.337}
{"bond": "C7-F10", "length_angstrom": 1.337}

{"angle": "O1-N2-C3", "value_degrees": 110.8}
{"angle": "N2-C3-Si4", "value_degrees": 115.7}
{"angle": "N2-C3-C5", "value_degrees": 121.0}
{"angle": "Si4-C3-C5", "value_degrees": 123.3}
{"angle": "C3-C5-O6", "value_degrees": 106.3}
{"angle": "C5-O6-C7", "value_degrees": 115.1}
{"angle": "O6-C7-F8", "value_degrees": 108.3}
{"angle": "O6-C7-F9", "value_degrees": 112.4}
{"angle": "O6-C7-F10", "value_degrees": 112.4}
{"angle": "F8-C7-F9", "value_degrees": 108.5}
{"angle": "F8-C7-F10", "value_degrees": 108.5}
{"angle": "F9-C7-F10", "value_degrees": 106.6}